Reaction thermochemistry (calculated, gas phase, 298.15 K, ±3 kJ/mol):

{"reaction": "O=C(O)c1cc(F)oc1O + CN -> CNC(=O)c1cc(F)oc1O + O", "type": "condensation of the acid with methylamine", "heat_of_reaction_kj_per_mol": -32.4}